**Calculated bond dissociation enthalpies (isolated molecules, 298.15 K, machine-learned potential, ±0.6 kcal/mol)**

C#CC(N)NC(=O)c1ccccc1

bond	radicals formed	bond dissociation enthalpy (kcal/mol)
C-H	[C]#CC(N)NC(=O)c1ccccc1 + [H]	133.6
C-C	[C]#C + N[CH]NC(=O)c1ccccc1	115.8
C-H	C#CC(N)NC(=O)c1c[c]ccc1 + [H]	112.9
C-H	C#CC(N)NC(=O)c1cc[c]cc1 + [H]	112.9
C-H	C#CC(N)NC(=O)c1[c]cccc1 + [H]	110.9
N-H	C#CC(N)[N]C(=O)c1ccccc1 + [H]	107.1
N-H	C#CC([NH])NC(=O)c1ccccc1 + [H]	104.0
C-C	C#CC(N)N[C]=O + [c]1ccccc1	101.6
C-N	C#CC([NH])N + O=[C]c1ccccc1	97.9
C-H	C#C[C](N)NC(=O)c1ccccc1 + [H]	79.8
C-N	C#C[CH]N + [NH]C(=O)c1ccccc1	78.5
C-N	C#C[CH]NC(=O)c1ccccc1 + [NH2]	71.4

CN=C(C=O)Cc1ccc(OC)cc1

bond	radicals formed	bond dissociation enthalpy (kcal/mol)
C-H	CN=C(C=O)Cc1c[c]c(OC)cc1 + [H]	112.5
C-H	CN=C(C=O)Cc1[c]cc(OC)cc1 + [H]	112.3
C-O	CN=C(C=O)Cc1cc[c]cc1 + C[O]	101.9
C-H	[CH2]Oc1ccc(CC(C=O)=NC)cc1 + [H]	97.7
C-C	[CH2]C(C=O)=NC + COc1cc[c]cc1	93.3
C-H	CN=C([C]=O)Cc1ccc(OC)cc1 + [H]	90.8
C-H	CN=C([CH]c1ccc(OC)cc1)C=O + [H]	85.8
C-H	[CH2]N=C(C=O)Cc1ccc(OC)cc1 + [H]	83.6
C-C	CN=[C]Cc1ccc(OC)cc1 + [CH]=O	81.9
C-C	CN=[C]C=O + [CH2]c1ccc(OC)cc1	75.9
C-N	[CH3] + COc1ccc(CC(=[N])C=O)cc1	74.7
C-O	CN=C(C=O)Cc1ccc([O])cc1 + [CH3]	64.5

COP(=O)(OC)OC(C)CCC(C)(C)C

bond	radicals formed	bond dissociation enthalpy (kcal/mol)
O-P	CO[P](=O)OC + CC([O])CCC(C)(C)C	114.3
O-P	C[O] + CO[P](=O)OC(C)CCC(C)(C)C	112.8
C-H	[CH2]C(CCC(C)(C)C)OP(=O)(OC)OC + [H]	102.3
C-H	[CH2]C(C)(C)CCC(C)OP(=O)(OC)OC + [H]	101.9
C-H	[CH2]OP(=O)(OC)OC(C)CCC(C)(C)C + [H]	99.7
C-H	COP(=O)(OC)OC(C)C[CH]C(C)(C)C + [H]	99.1
C-H	COP(=O)(OC)OC(C)[CH]CC(C)(C)C + [H]	97.7
C-H	COP(=O)(OC)O[C](C)CCC(C)(C)C + [H]	97.4
C-O	COP([O])(=O)OC + C[CH]CCC(C)(C)C	94.0
C-C	COP(=O)(OC)O[CH]CCC(C)(C)C + [CH3]	91.3
C-C	[CH2]C(C)OP(=O)(OC)OC + [CH2]C(C)(C)C	90.2
C-C	C[CH]OP(=O)(OC)OC + [CH2]CC(C)(C)C	89.3
C-O	[CH3] + COP([O])(=O)OC(C)CCC(C)(C)C	88.6
C-C	COP(=O)(OC)OC(C)CC[C](C)C + [CH3]	86.1
C-C	[CH2]CC(C)OP(=O)(OC)OC + C[C](C)C	85.8

C#Cc1ccc(B(O)O)c2[nH]ncc12

bond	radicals formed	bond dissociation enthalpy (kcal/mol)
B-O	C#Cc1ccc([B]O)c2[nH]ncc12 + [OH]	146.7
C-C	[C]#C + OB(O)c1cc[c]c2cn[nH]c12	140.5
C-H	[C]#Cc1ccc(B(O)O)c2[nH]ncc12 + [H]	129.8
C-B	C#Cc1cc[c]c2[nH]ncc12 + O[B]O	120.9
C-H	C#Cc1ccc(B(O)O)c2[nH]n[c]c12 + [H]	117.8
O-H	C#Cc1ccc(B([O])O)c2[nH]ncc12 + [H]	114.5
C-H	C#Cc1[c]cc(B(O)O)c2[nH]ncc12 + [H]	114.4
C-H	C#Cc1c[c]c(B(O)O)c2[nH]ncc12 + [H]	113.0
N-H	C#Cc1ccc(B(O)O)c2c1C=N[N]2 + [H]	104.9